**Conformers (calculated, gas phase, atoms numbered as in the SMILES, hydrogens last, ±0.004 eV)**

**CN[C@]12C[C@@H](CBr)C[C@H](N(C)C)C[C@]1(C)O2**

conformer: shape | ΔE (eV)
- 1: C1-N2-C3-C4 -147°; C4-C5-C6-Br7 -166°; C8-C9-N10-C11 166°; hydrogen bond N2-H···N10 2.09 Å | 0.000
- 2: C1-N2-C3-C4 -147°; C4-C5-C6-Br7 67°; C8-C9-N10-C11 46°; hydrogen bond N2-H···N10 2.09 Å | 0.006
- 3: C1-N2-C3-C4 -78°; C4-C5-C6-Br7 -171°; C8-C9-N10-C11 -51° | 0.053
- 4: C1-N2-C3-C4 -75°; C4-C5-C6-Br7 -61°; C8-C9-N10-C11 161° | 0.053

**CN[C@]12C[C@H](CO)C[C@@H](OC(F)(F)F)[C@@H]1CCO2**

- 1: C1-N2-C3-C4 -68°; C4-C5-C6-O7 -62°; C5-C6-O7-H28 -70°; C8-C9-O10-C11 -101°; C9-O10-C11-F12 176° | 0.000
- 2: C1-N2-C3-C4 -72°; C4-C5-C6-O7 172°; C5-C6-O7-H28 -180°; C8-C9-O10-C11 -100°; C9-O10-C11-F12 55° | 0.007
- 3: C1-N2-C3-C4 -73°; C4-C5-C6-O7 60°; C5-C6-O7-H28 -66°; C8-C9-O10-C11 -104°; C9-O10-C11-F12 -64° | 0.018
- 4: C1-N2-C3-C4 -72°; C4-C5-C6-O7 -70°; C5-C6-O7-H28 71°; C8-C9-O10-C11 -102°; C9-O10-C11-F12 176° | 0.036
- 5: C1-N2-C3-C4 -173°; C4-C5-C6-O7 170°; C5-C6-O7-H28 70°; C8-C9-O10-C11 -100°; C9-O10-C11-F12 57° | 0.075

**CN[C@]12C[C@@H](CO)C[C@H](OC(F)(F)F)[C@H]1CCO2**

- 1: C1-N2-C3-C4 -53°; C4-C5-C6-O7 71°; C5-C6-O7-H28 -39°; C8-C9-O10-C11 134°; C9-O10-C11-F12 177°; hydrogen bond O7-H···O18 1.87 Å | 0.000
- 2: C1-N2-C3-C4 -63°; C4-C5-C6-O7 -57°; C5-C6-O7-H28 -180°; C8-C9-O10-C11 105°; C9-O10-C11-F12 64° | 0.069
- 3: C1-N2-C3-C4 -56°; C4-C5-C6-O7 -177°; C5-C6-O7-H28 65°; C8-C9-O10-C11 100°; C9-O10-C11-F12 63°; N2 on C3 equatorial; O18 on C3 axial; C6 on C5 axial; O10 on C9 equatorial; C16 on C15 equatorial | 0.077
- 4: C1-N2-C3-C4 -174°; C4-C5-C6-O7 69°; C5-C6-O7-H28 -40°; C8-C9-O10-C11 171°; C9-O10-C11-F12 -36°; hydrogen bond O7-H···O18 1.86 Å | 0.088
- 5: C1-N2-C3-C4 -174°; C4-C5-C6-O7 -60°; C5-C6-O7-H28 71°; C8-C9-O10-C11 104°; C9-O10-C11-F12 -176° | 0.104

**CN[C@]12C[C@](Cl)(NN)N[C@H]1[C@H](C(C)C)N2**

- 1: C1-N2-C3-C4 174°; C4-C5-N7-N8 56°; C5-N7-N8-H23 -161°; C10-C11-C12-C13 70° | 0.000
- 2: C1-N2-C3-C4 -58°; C4-C5-N7-N8 -178°; C5-N7-N8-H23 -79°; C10-C11-C12-C13 75° | 0.088
- 3: C1-N2-C3-C4 -74°; C4-C5-N7-N8 -52°; C5-N7-N8-H23 25°; C10-C11-C12-C13 -173°; hydrogen bond N8-H···N2 2.19 Å | 0.113
- 4: C1-N2-C3-C4 -57°; C4-C5-N7-N8 66°; C5-N7-N8-H23 37°; C10-C11-C12-C13 -50° | 0.117
- 5: C1-N2-C3-C4 -66°; C4-C5-N7-N8 58°; C5-N7-N8-H23 -163°; C10-C11-C12-C13 72° | 0.129

**CN[C@]12C[C@@](Cl)(NN)N[C@H]1[C@@H](C(C)C)N2**

- 1: C1-N2-C3-C4 169°; C4-C5-N7-N8 176°; C5-N7-N8-H23 -162°; C10-C11-C12-C13 -70° | 0.000
- 2: C1-N2-C3-C4 57°; C4-C5-N7-N8 176°; C5-N7-N8-H23 -163°; C10-C11-C12-C13 -70° | 0.046
- 3: C1-N2-C3-C4 168°; C4-C5-N7-N8 -64°; C5-N7-N8-H23 34°; C10-C11-C12-C13 -69° | 0.073
- 4: C1-N2-C3-C4 -72°; C4-C5-N7-N8 -54°; C5-N7-N8-H23 33°; C10-C11-C12-C13 170° | 0.097

**CN[C@]12C[C@H](NC3(N(C)C)CCCC3)CC[C@H]1CCO2**

- 1: C1-N2-C3-C4 -63°; C4-C5-N6-C7 117°; C5-N6-C7-N8 180°; N6-C7-N8-C9 -63°; N2 on C3 equatorial; O20 on C3 axial; N6 on C5 equatorial; C18 on C17 equatorial | 0.000
- 2: C1-N2-C3-C4 64°; C4-C5-N6-C7 61°; C5-N6-C7-N8 -70°; N6-C7-N8-C9 -67°; N2 on C3 equatorial; O20 on C3 axial; N6 on C5 equatorial; C18 on C17 equatorial | 0.065
- 3: C1-N2-C3-C4 -64°; C4-C5-N6-C7 76°; C5-N6-C7-N8 166°; N6-C7-N8-C9 -62°; N2 on C3 equatorial; O20 on C3 axial; N6 on C5 equatorial; C18 on C17 equatorial | 0.086
- 4: C1-N2-C3-C4 57°; C4-C5-N6-C7 139°; C5-N6-C7-N8 -174°; N6-C7-N8-C9 56°; N2 on C3 equatorial; O20 on C3 axial; N6 on C5 equatorial; C18 on C17 equatorial | 0.102